Vibrations, computed (gas phase, harmonic)

**CS[C@@H]1C[C@H](C(C)(C)C)OC1=O, C9H16O2S**

Frequencies (harmonic, cm-1): 40, 58, 90, 98, 166, 174, 197, 220, 239, 255, 261, 281, 301, 323, 366, 385, 434, 493, 525, 583, 636, 720, 739, 784, 796, 877, 946, 955, 957, 965, 975, 987, 999, 1032, 1035, 1046, 1091, 1115, 1185, 1198, 1232, 1249, 1267, 1302, 1310, 1330, 1356, 1372, 1403, 1404, 1408, 1435, 1471, 1486, 1492, 1496, 1499, 1500, 1514, 1515, 1530, 1840, 3015, 3027, 3031, 3037, 3040, 3049, 3070, 3101, 3105, 3109, 3114, 3124, 3128, 3139, 3139, 3167
Zero-point energy: 630.0 kJ/mol
Entropy at 298.15 K (vibrations below 60 cm^-1 counted as 60): 481.9 J/(mol K)
Rotational constants (GHz): 1.730, 0.460, 0.408

**CS[C@@H]1C[C@@H](C(C)=O)C(=O)O1, C7H10O3S**

Frequencies (harmonic, cm-1): 47, 58, 71, 104, 142, 159, 172, 191, 227, 306, 389, 398, 476, 544, 582, 603, 686, 720, 749, 770, 799, 934, 955, 959, 983, 994, 1002, 1043, 1070, 1106, 1168, 1188, 1211, 1252, 1292, 1304, 1351, 1364, 1372, 1400, 1475, 1475, 1487, 1493, 1504, 1780, 1840, 3044, 3053, 3065, 3084, 3113, 3120, 3142, 3146, 3161, 3169
Zero-point energy: 432.4 kJ/mol
Entropy at 298.15 K (vibrations below 60 cm^-1 counted as 60): 453.6 J/(mol K)
Rotational constants (GHz): 2.059, 0.573, 0.509

**CS[C@@H]1C[C@H](C(C)=O)C(=O)O1, C7H10O3S**

Frequencies (harmonic, cm-1): 39, 55, 76, 100, 139, 158, 168, 187, 262, 278, 349, 406, 472, 536, 584, 604, 626, 706, 739, 797, 831, 945, 954, 964, 982, 991, 1001, 1050, 1078, 1115, 1178, 1188, 1216, 1254, 1296, 1325, 1355, 1361, 1371, 1400, 1476, 1477, 1487, 1493, 1502, 1783, 1836, 3044, 3051, 3052, 3058, 3078, 3120, 3144, 3146, 3158, 3170
Zero-point energy: 431.9 kJ/mol
Entropy at 298.15 K (vibrations below 60 cm^-1 counted as 60): 454.9 J/(mol K)
Rotational constants (GHz): 2.102, 0.550, 0.470

**CS[C@@H]1C[C@@H](C(C)=O)OC1=O, C7H10O3S**

Frequencies (harmonic, cm-1): 21, 56, 79, 119, 142, 156, 163, 192, 244, 266, 358, 404, 446, 523, 604, 620, 685, 700, 736, 785, 824, 900, 941, 970, 983, 992, 1020, 1040, 1074, 1112, 1187, 1203, 1237, 1254, 1265, 1324, 1348, 1364, 1379, 1407, 1468, 1472, 1478, 1491, 1497, 1777, 1840, 3039, 3052, 3053, 3078, 3114, 3124, 3145, 3146, 3159, 3173
Zero-point energy: 432.0 kJ/mol
Entropy at 298.15 K (vibrations below 60 cm^-1 counted as 60): 453.6 J/(mol K)
Rotational constants (GHz): 2.007, 0.589, 0.499

**CS[C@@H]1C[C@H](C(C)=O)OC1=O, C7H10O3S**

Frequencies (harmonic, cm-1): 36, 55, 82, 93, 157, 164, 175, 190, 244, 280, 323, 408, 464, 514, 565, 601, 652, 723, 738, 791, 820, 913, 948, 982, 989, 1004, 1019, 1026, 1102, 1108, 1170, 1197, 1227, 1273, 1297, 1322, 1348, 1357, 1372, 1402, 1467, 1471, 1478, 1497, 1499, 1780, 1852, 3040, 3051, 3051, 3053, 3080, 3121, 3142, 3154, 3170, 3172
Zero-point energy: 431.9 kJ/mol
Entropy at 298.15 K (vibrations below 60 cm^-1 counted as 60): 454.3 J/(mol K)
Rotational constants (GHz): 2.053, 0.547, 0.485

**CS[C@@H]1C[C@H](C(C)C)OC1=O, C8H14O2S**

Frequencies (harmonic, cm-1): 45, 71, 92, 105, 164, 176, 188, 227, 240, 245, 280, 340, 369, 408, 466, 496, 581, 652, 715, 739, 796, 847, 906, 936, 950, 967, 978, 986, 999, 1030, 1074, 1090, 1157, 1165, 1198, 1209, 1228, 1232, 1302, 1310, 1337, 1354, 1360, 1373, 1408, 1421, 1428, 1471, 1494, 1496, 1500, 1502, 1514, 1522, 1842, 3012, 3031, 3032, 3037, 3039, 3049, 3051, 3104, 3108, 3122, 3136, 3138, 3140, 3167
Zero-point energy: 557.1 kJ/mol
Entropy at 298.15 K (vibrations below 60 cm^-1 counted as 60): 459.8 J/(mol K)
Rotational constants (GHz): 2.082, 0.524, 0.439